**Electron affinities of radicals, computed (gas phase, 298.15 K, ±0.019 eV)**

radical,anion,electron affinity (eV)
[NH]Cc1cnnc(O)c1,[NH-]Cc1cnnc(O)c1,1.530
NCc1cnnc([O])c1,NCc1cnnc([O-])c1,3.135
[NH]C[SiH3],[NH-]C[SiH3],0.889
[S]N1C=CC=CC1,[S-]N1C=CC=CC1,1.706
NCC[CH]C(N)=O,NCC[CH-]C(N)=O,1.670
[NH]C(=O)CCCN,[NH-]C(=O)CCCN,3.012